Computed bond strengths (isolated molecules, 298.15 K, ±0.02 eV)

**Clc1cccc(C=CCCc2ccccc2)c1**

{"bond": "C-C", "radicals_formed": "[CH2]C=Cc1cccc(Cl)c1 + benzyl radical ([CH2]c1ccccc1)", "bond_dissociation_enthalpy_ev": 2.556}
{"bond": "C-H", "radicals_formed": "Clc1cccc(C=C[CH]Cc2ccccc2)c1 + hydrogen atom ([H])", "bond_dissociation_enthalpy_ev": 3.560}
{"bond": "C-H", "radicals_formed": "Clc1cccc(C=CC[CH]c2ccccc2)c1 + hydrogen atom ([H])", "bond_dissociation_enthalpy_ev": 3.853}
{"bond": "C-Cl", "radicals_formed": "chlorine atom ([Cl]) + [c]1cccc(C=CCCc2ccccc2)c1", "bond_dissociation_enthalpy_ev": 4.205}
{"bond": "C-C", "radicals_formed": "[CH]=Cc1cccc(Cl)c1 + [CH2]Cc1ccccc1", "bond_dissociation_enthalpy_ev": 4.428}
{"bond": "C-H", "radicals_formed": "Clc1cccc([C]=CCCc2ccccc2)c1 + hydrogen atom ([H])", "bond_dissociation_enthalpy_ev": 4.432}
{"bond": "C-C", "radicals_formed": "[CH2]CC=Cc1cccc(Cl)c1 + phenyl radical ([c]1ccccc1)", "bond_dissociation_enthalpy_ev": 4.484}
{"bond": "C-H", "radicals_formed": "Clc1cccc(C=[C]CCc2ccccc2)c1 + hydrogen atom ([H])", "bond_dissociation_enthalpy_ev": 4.683}
{"bond": "C-H", "radicals_formed": "Clc1cccc(C=CCCc2[c]cccc2)c1 + hydrogen atom ([H])", "bond_dissociation_enthalpy_ev": 4.875}
{"bond": "C-H", "radicals_formed": "Clc1cccc(C=CCCc2c[c]ccc2)c1 + hydrogen atom ([H])", "bond_dissociation_enthalpy_ev": 4.880}
{"bond": "C-H", "radicals_formed": "Clc1c[c]cc(C=CCCc2ccccc2)c1 + hydrogen atom ([H])", "bond_dissociation_enthalpy_ev": 4.887}
{"bond": "C-H", "radicals_formed": "Clc1cc[c]c(C=CCCc2ccccc2)c1 + hydrogen atom ([H])", "bond_dissociation_enthalpy_ev": 4.889}
{"bond": "C-H", "radicals_formed": "Clc1cccc(C=CCCc2cc[c]cc2)c1 + hydrogen atom ([H])", "bond_dissociation_enthalpy_ev": 4.893}
{"bond": "C-H", "radicals_formed": "Clc1[c]c(C=CCCc2ccccc2)ccc1 + hydrogen atom ([H])", "bond_dissociation_enthalpy_ev": 4.929}
{"bond": "C-H", "radicals_formed": "Clc1[c]ccc(C=CCCc2ccccc2)c1 + hydrogen atom ([H])", "bond_dissociation_enthalpy_ev": 4.975}
{"bond": "C-C", "radicals_formed": "Clc1c[c]ccc1 + [CH]=CCCc1ccccc1", "bond_dissociation_enthalpy_ev": 5.088}

**O=CCC=CC(=O)CO**

{"bond": "C-C", "radicals_formed": "formyl radical ([CH]=O) + [CH2]C=CC(=O)CO", "bond_dissociation_enthalpy_ev": 2.825}
{"bond": "C-H", "radicals_formed": "O=CCC=CC(=O)[CH]O + hydrogen atom ([H])", "bond_dissociation_enthalpy_ev": 3.454}
{"bond": "C-H", "radicals_formed": "O=C[CH]C=CC(=O)CO + hydrogen atom ([H])", "bond_dissociation_enthalpy_ev": 3.475}
{"bond": "C-C", "radicals_formed": "O=[C]C=CCC=O + [CH2]O", "bond_dissociation_enthalpy_ev": 3.582}
{"bond": "C-H", "radicals_formed": "O=[C]CC=CC(=O)CO + hydrogen atom ([H])", "bond_dissociation_enthalpy_ev": 3.895}
{"bond": "C-O", "radicals_formed": "[CH2]C(=O)C=CCC=O + hydroxyl radical ([OH])", "bond_dissociation_enthalpy_ev": 3.923}
{"bond": "C-C", "radicals_formed": "[CH2]C=O + [CH]=CC(=O)CO", "bond_dissociation_enthalpy_ev": 4.071}
{"bond": "C-C", "radicals_formed": "[CH]=CCC=O + O=[C]CO", "bond_dissociation_enthalpy_ev": 4.306}
{"bond": "C-H", "radicals_formed": "O=CC[C]=CC(=O)CO + hydrogen atom ([H])", "bond_dissociation_enthalpy_ev": 4.711}
{"bond": "O-H", "radicals_formed": "[O]CC(=O)C=CCC=O + hydrogen atom ([H])", "bond_dissociation_enthalpy_ev": 4.739}
{"bond": "C-H", "radicals_formed": "O=CCC=[C]C(=O)CO + hydrogen atom ([H])", "bond_dissociation_enthalpy_ev": 4.831}